## Vibrations (calculated, gas phase, harmonic)

### CSc1cc(Br)ccn1, C6H6BrNS

Vibrational wavenumbers, cm⁻¹: 58, 141, 144, 169, 197, 222, 308, 390, 434, 445, 561, 686, 736, 740, 792, 827, 878, 983, 984, 990, 996, 1110, 1116, 1167, 1263, 1303, 1359, 1386, 1464, 1479, 1490, 1584, 1610, 3063, 3161, 3168, 3181, 3211, 3227
Zero-point energy: 67.2 kcal/mol
Entropy at 298.15 K (vibrations below 60 cm^-1 counted as 60): 401.8 J/(mol K)
Rotational constants (GHz): 2.680, 0.432, 0.373

### CSc1cc(C#N)ccn1, C7H6N2S

Vibrational wavenumbers, cm⁻¹: 60, 122, 137, 158, 191, 206, 325, 377, 443, 458, 461, 560, 619, 723, 740, 743, 844, 868, 896, 984, 988, 990, 999, 1118, 1141, 1230, 1268, 1308, 1361, 1396, 1465, 1480, 1500, 1583, 1635, 2287, 3064, 3163, 3168, 3188, 3209, 3227
Zero-point energy: 72.5 kcal/mol
Entropy at 298.15 K (vibrations below 60 cm^-1 counted as 60): 401.2 J/(mol K)
Rotational constants (GHz): 2.845, 0.671, 0.545